Isomers (calculated, gas phase, 298.15 K)

C5H8ClNO3 (±0.5 kcal/mol)

{"isomer": "NC(=O)[C@H]1C[C@]1(O)OCCl", "delta_h_relative_to_the_lowest_isomer_listed_kcal_per_mol": 0.0}
{"isomer": "O=[N+]([O-])[C@H]1CCC[C@H](Cl)O1", "delta_h_relative_to_the_lowest_isomer_listed_kcal_per_mol": 52.0}

C9H13NO (±0.2 kcal/mol)

{"isomer": "C#CCC(=O)/C=C/CN(C)C", "delta_h_relative_to_the_lowest_isomer_listed_kcal_per_mol": 0.0}
{"isomer": "C#CCC(=O)/C=C\\CN(C)C", "delta_h_relative_to_the_lowest_isomer_listed_kcal_per_mol": 1.6}

C6H9ClO (±0.4 kcal/mol)

{"isomer": "C=C(C)C(=O)CCCl", "delta_h_relative_to_the_lowest_isomer_listed_kcal_per_mol": 0.2}
{"isomer": "CCCC(=C=O)CCl", "delta_h_relative_to_the_lowest_isomer_listed_kcal_per_mol": 9.4}
{"isomer": "CC(C)CC(Cl)=C=O", "delta_h_relative_to_the_lowest_isomer_listed_kcal_per_mol": 13.8}
{"isomer": "CC(=O)/C=C(/C)CCl", "delta_h_relative_to_the_lowest_isomer_listed_kcal_per_mol": 0.0}
{"isomer": "O=C(CCl)C1CCC1", "delta_h_relative_to_the_lowest_isomer_listed_kcal_per_mol": 11.3}
{"isomer": "CC#CC[C@H](O)CCl", "delta_h_relative_to_the_lowest_isomer_listed_kcal_per_mol": 25.1}
{"isomer": "C=CCC/C(O)=C/Cl", "delta_h_relative_to_the_lowest_isomer_listed_kcal_per_mol": 13.6}
{"isomer": "O=C(Cl)CC1CCC1", "delta_h_relative_to_the_lowest_isomer_listed_kcal_per_mol": 2.4}

C10H7BN2O2 (±0.7 kcal/mol)

{"isomer": "C#COB(O)c1ncc2ccccc2n1", "delta_h_relative_to_the_lowest_isomer_listed_kcal_per_mol": 27.0}
{"isomer": "C#Cc1ccnc2c(B(O)O)ccnc12", "delta_h_relative_to_the_lowest_isomer_listed_kcal_per_mol": 0.0}

C11H14O3S (±0.7 kcal/mol)

{"isomer": "COc1ccc(CC(=O)C[S@](C)=O)cc1", "delta_h_relative_to_the_lowest_isomer_listed_kcal_per_mol": 0.0}
{"isomer": "CS(=O)(=O)/C=C/OCCc1ccccc1", "delta_h_relative_to_the_lowest_isomer_listed_kcal_per_mol": 0.3}
{"isomer": "COc1ccc(/C=C\\OC[S@](C)=O)cc1", "delta_h_relative_to_the_lowest_isomer_listed_kcal_per_mol": 24.1}

C12H14O3 (±0.7 kcal/mol)

{"isomer": "CC(=O)Cc1cccc(COC(C)=O)c1", "delta_h_relative_to_the_lowest_isomer_listed_kcal_per_mol": 0.0}
{"isomer": "CC(=O)Oc1cccc(OCC2CC2)c1", "delta_h_relative_to_the_lowest_isomer_listed_kcal_per_mol": 33.2}

C5H6ClNO2 (±0.19 kcal/mol)

{"isomer": "O=C[C@H]1C(=O)N[C@H]1CCl", "delta_h_relative_to_the_lowest_isomer_listed_kcal_per_mol": 0.8}
{"isomer": "O=C[C@H]1C(=O)N[C@@H]1CCl", "delta_h_relative_to_the_lowest_isomer_listed_kcal_per_mol": 0.0}

C6H8N4O2S (±0.2 kcal/mol)

{"isomer": "CN(C/C=N/O)C(=O)c1ncsn1", "delta_h_relative_to_the_lowest_isomer_listed_kcal_per_mol": 0.0}
{"isomer": "CN(C/C=N\\O)C(=O)c1ncsn1", "delta_h_relative_to_the_lowest_isomer_listed_kcal_per_mol": 1.1}